## Geometry, calculated (isolated molecules, Å, at the energy minimum)

29
C9H17NOS
H 0.530 -1.983 -0.653
H 3.669 -0.161 -2.768
H -0.626 0.790 -2.888
C -0.527 0.172 -1.996
H -0.550 1.862 -0.665
H -2.423 2.125 3.581
C -0.901 0.091 0.492
H -1.502 1.075 4.673
H 2.132 -1.323 -0.369
H -1.489 -0.827 0.419
C -2.262 1.095 3.894
C -1.079 0.909 -0.779
H 1.531 0.697 -1.695
C 0.561 -0.295 0.690
H -2.136 1.139 -0.923
H -1.111 -0.738 -2.167
H 3.484 -1.803 -2.100
C 0.934 -0.216 -1.790
C 3.267 -1.157 -2.947
O -1.804 -1.018 2.875
H 0.649 -0.901 1.591
H 3.738 -1.573 -3.834
H -1.395 1.829 1.613
S 1.500 -1.071 -3.283
C -1.817 0.196 2.767
H 1.146 0.618 0.844
C 1.088 -1.052 -0.525
H -3.180 0.693 4.313
N -1.425 0.825 1.628
SMILES: CS[C@@H]1CC[C@@H](NC(C)=O)CC1

46
C16H24N4O2
H 4.266 0.015 4.072
H -2.949 -0.792 -4.695
C -1.648 -0.727 -2.545
C 0.704 1.191 2.376
C -0.887 1.246 -1.020
H -0.561 1.820 -1.882
O -1.769 0.360 -3.440
N 2.606 -1.254 -2.051
H -1.902 1.539 -0.766
C 0.549 -0.725 -1.695
H 3.209 1.369 3.702
C 3.244 0.282 3.808
H 2.251 -2.528 -3.597
C 0.523 -1.602 -2.733
N -0.026 1.559 0.106
C 2.762 -0.388 2.517
H 3.176 0.049 1.608
H 0.170 -0.887 4.486
C -0.817 -0.250 -1.317
C 2.216 -0.179 4.846
H 0.966 1.536 -0.073
H -2.623 0.867 -5.189
H 1.490 1.894 2.096
H 2.448 -1.201 5.153
N 1.828 -0.524 -1.292
C -4.168 0.692 -3.701
H -4.982 0.617 -4.422
C -2.867 0.239 -4.334
H -4.084 1.728 -3.377
H -0.960 -1.829 -4.314
H 0.737 2.050 4.435
H 3.038 -1.445 2.530
C 0.879 -0.157 4.104
H 0.715 -1.008 2.003
C 0.281 1.247 3.857
C -0.851 -1.888 -3.232
O -1.568 0.930 1.642
C 1.246 -0.259 2.588
C -0.415 1.227 1.370
H 2.202 0.442 5.743
H -4.428 0.083 -2.837
H -1.205 -2.867 -2.903
N 1.815 -1.921 -2.927
H -2.639 -1.066 -2.234
H -0.801 1.286 3.962
H -1.171 -0.774 -0.425
SMILES: CCO[C@H]1Cc2[nH]nnc2[C@H]1CNC(=O)[C@H]1C[C@@H]2CCC[C@@H]21

46
C16H24N4O2
H 0.365 -2.483 -2.654
H -1.700 -1.252 -0.911
H -1.869 -0.200 4.368
H 0.822 -0.221 -1.839
H 2.464 -1.866 -3.537
N 1.919 -2.032 -0.146
C 0.097 -0.294 -2.659
H 2.270 0.528 -5.061
C -0.093 1.815 -2.829
H -0.970 -1.354 2.748
C -0.788 -0.705 1.889
C 0.530 0.700 -3.709
H 1.632 -1.762 -5.076
C 1.084 1.023 1.777
H -2.627 -1.587 1.175
O -1.371 1.754 -0.149
H -0.138 0.569 -4.568
C -1.448 0.748 -0.841
C 1.907 0.194 -4.091
H -1.915 0.581 -2.929
C -0.840 0.620 6.070
C -1.218 0.649 4.610
H -1.732 0.686 6.691
H 0.573 2.149 -2.034
C 1.386 -0.238 1.050
H 2.645 0.473 -3.338
N -1.900 -0.437 -0.354
H 0.973 1.870 1.101
C 0.392 -1.165 1.102
O -0.030 0.596 3.843
H -0.543 2.674 -3.318
H -2.731 0.151 1.448
C -0.274 0.672 2.450
H -0.317 -0.304 6.310
H 1.809 1.270 2.551
H 3.231 -0.477 -0.010
C 0.290 -1.635 -3.332
N 0.731 -2.248 0.357
C 1.656 -1.361 -4.064
N 2.324 -0.804 0.271
H -0.501 -1.829 -4.058
C -1.039 0.702 -2.288
C -2.093 -0.645 1.066
H -1.767 1.565 4.364
H -1.009 1.453 2.248
H -0.187 1.457 6.307
SMILES: CCO[C@H]1Cc2[nH]nnc2[C@@H]1CNC(=O)[C@H]1C[C@H]2CCC[C@@H]21

46
C16H24N4O2
C 4.076 0.075 2.314
O 0.049 -1.786 -0.523
C -3.480 0.247 -3.182
C -0.900 1.725 -0.139
H -4.877 0.514 -4.789
C -2.514 0.057 0.357
H -0.171 0.555 -1.788
H 5.338 -1.371 1.232
H -3.581 0.246 0.484
H -2.824 -1.386 1.932
H -1.361 1.787 -2.253
H -2.653 0.751 -3.696
N -0.158 2.649 0.497
C 2.287 -0.043 0.716
H 3.247 -2.825 1.339
H 3.208 1.796 1.348
N -0.818 -1.387 1.526
N -0.456 2.670 1.820
H 4.782 0.693 2.867
O -3.444 0.523 -1.794
C 3.468 -0.917 0.186
H 3.747 -0.722 2.985
C 4.675 -0.527 1.038
H 3.671 -0.870 -0.881
C -1.068 1.087 -1.471
H 1.548 -1.358 2.344
C -4.805 0.725 -3.723
C 2.713 -2.188 0.635
H -5.624 0.223 -3.212
H -1.981 -0.905 -1.544
H 2.346 -2.784 -0.197
C 2.867 0.860 1.798
H -3.356 -0.830 -3.341
H 1.698 0.480 -0.034
C -1.672 1.187 0.841
H -0.609 -0.988 2.425
C -2.243 0.090 -1.181
H -4.912 1.798 -3.572
H 2.140 1.111 2.571
C 1.587 -1.330 1.254
H 0.537 3.286 0.152
H -2.389 -2.108 0.384
C 0.219 -1.536 0.664
N -1.378 1.767 2.032
H 5.257 0.238 0.518
C -2.185 -1.277 1.058
SMILES: CCO[C@H]1Cc2[nH]nnc2[C@@H]1CNC(=O)[C@H]1C[C@@H]2CCC[C@@H]21

28
C14H12ClN
H -0.987 1.059 0.843
C -0.006 1.445 1.134
H -2.885 -3.923 1.843
H 2.791 2.554 -3.337
H 2.709 1.436 0.802
C 0.797 1.744 -0.111
C 0.133 2.082 -1.289
C -2.290 -3.186 1.324
H -1.208 -2.562 3.060
C 2.235 2.333 -2.437
H 0.315 2.633 -3.353
C 0.845 2.377 -2.446
C 2.903 1.996 -1.266
H -1.815 -1.966 -1.806
C -1.351 -2.417 1.997
C -0.595 -1.452 1.328
H -0.153 -0.598 -0.598
N 0.701 0.562 2.050
C -0.763 -1.302 -0.050
C -1.688 -2.075 -0.739
H 0.928 -1.253 2.865
H -0.169 2.379 1.676
C 2.190 1.703 -0.107
H -0.950 2.106 -1.302
C 0.397 -0.674 2.111
C -2.452 -3.002 -0.043
Cl -3.614 -3.958 -0.897
H 3.983 1.958 -1.252
SMILES: Clc1ccc(/C=N\Cc2ccccc2)cc1

32
C11H18N2O
H 2.180 2.719 -1.918
N 1.607 -2.720 1.838
H 1.732 -1.558 -1.693
H 2.759 1.929 -0.475
C 0.287 0.896 0.309
C 0.356 -0.408 -0.491
H 3.070 0.444 -2.414
H -2.590 -2.243 1.731
H -0.843 -0.696 2.416
H -1.837 1.029 0.130
H 2.051 0.631 1.143
H 0.591 3.000 0.011
C 2.070 0.564 -1.996
C 1.723 -0.636 -1.110
C 0.790 -2.156 1.243
H -1.240 1.524 1.723
C -2.620 -1.217 1.362
H 2.480 -0.767 -0.330
H -0.795 -2.201 -0.090
O 1.164 0.849 1.437
C -1.104 0.813 0.910
C -1.209 -0.648 1.391
H 1.375 0.588 -2.840
N -3.148 -1.251 -0.003
H -3.488 -0.340 -0.278
H -3.248 -0.646 2.054
C 0.610 2.084 -0.579
C -0.235 -1.454 0.473
H -3.939 -1.877 -0.058
C 1.978 1.890 -1.240
H -0.371 -0.306 -1.303
H -0.158 2.166 -1.353
SMILES: N#C[C@H]1[C@H](CN)C[C@]2(O)CCCC[C@@H]12